# Computed geometry (gas phase, Å, at the energy minimum)

13
C3H8BrN
C 1.690 0.585 -0.512
H -2.033 -0.978 -0.508
C -1.845 -0.267 0.296
H 2.128 0.938 -1.436
H -0.177 0.589 1.356
C -0.360 -0.136 0.561
H -2.274 0.692 0.010
N 0.326 0.343 -0.630
H 0.057 -1.093 0.892
H 0.105 -0.218 -1.441
Br 2.825 -1.060 -0.096
H 1.917 1.235 0.324
H -2.360 -0.629 1.184

Structure: CCNCBr

18
C5H11NO
H 1.079 1.397 -1.248
H 1.324 -2.244 1.774
C 0.249 -0.404 1.453
H 1.421 -0.773 -0.150
H -0.969 1.807 -2.807
C -1.526 1.008 -2.319
C -0.604 0.147 -1.497
N 1.091 0.046 0.347
H -0.039 0.481 2.025
H -2.040 0.402 -3.059
H 0.404 -1.697 3.172
C 0.376 0.879 -0.588
H -2.259 1.479 -1.663
H -0.673 -0.884 1.103
H -0.158 1.663 -0.046
H 1.914 -0.883 2.731
C 1.019 -1.362 2.338
O -0.611 -1.062 -1.567

Structure: CCNCC(C)=O

16
C4H8F3N
H -1.221 0.612 1.474
F 0.243 2.355 0.264
C -0.334 -1.531 -1.837
C -0.442 -0.321 -0.931
F 1.939 1.341 1.121
H -0.683 -1.293 -2.841
C 0.636 1.600 1.297
H 0.098 -0.100 2.402
H 0.103 0.520 -1.371
H 0.702 -1.861 -1.915
N 0.025 -0.668 0.408
H 0.992 -0.960 0.381
H -0.924 -2.357 -1.444
F 0.523 2.352 2.399
C -0.171 0.322 1.434
H -1.485 -0.011 -0.840

Structure: CCNCC(F)(F)F

20
C6H13N
C -0.834 -1.876 0.206
H 0.892 -0.813 0.094
H 0.532 1.858 1.323
H -0.761 -4.018 0.457
C 0.176 2.912 -0.585
H -0.552 2.890 -1.381
H 0.085 -3.104 1.715
C -0.619 0.527 0.028
H 1.423 1.380 -1.596
H 0.322 3.878 -0.128
H -1.077 -1.938 -0.865
N -0.025 -0.707 0.513
C 1.369 2.002 -0.713
C -0.138 -3.146 0.650
H 2.320 2.357 -0.346
H -1.570 0.667 0.547
H -1.783 -1.768 0.736
H 0.802 -3.281 0.113
C 0.286 1.694 0.283
H -0.849 0.486 -1.050

Structure: CCNCC1CC1